Isomers, computed (gas phase, 298.15 K, ±0.2 kcal/mol):

C6H10FOP:

| isomer | enthalpy above the lowest of these (kcal/mol) |
| --- | --- |
| CP(C)C(=C=O)CCF | 0.0 |
| CP(C)CC(=C=O)CF | 4.4 |

C11H17N3O2S:

| isomer | enthalpy above the lowest of these (kcal/mol) |
| --- | --- |
| C[C@@H]1CC[C@@](Cc2cnnnc2)(S(C)(=O)=O)C1 | 0.1 |
| C[C@@H]1CC[C@](Cc2cnnnc2)(S(C)(=O)=O)C1 | 0.0 |

C12H21NO2:

| isomer | enthalpy above the lowest of these (kcal/mol) |
| --- | --- |
| C=C[C@@H]1CC[C@@H](OC(C)=O)C[C@H]1N(C)C | 0.0 |
| C=C[C@@H]1CC[C@H](OC(C)=O)C[C@H]1N(C)C | 0.9 |
| C=C[C@@H]1CC[C@@H](OC(C)=O)C[C@@H]1N(C)C | 2.0 |
| C=C[C@@H]1CC[C@H](OC(C)=O)C[C@@H]1N(C)C | 1.7 |

C6H9NO4:

| isomer | enthalpy above the lowest of these (kcal/mol) |
| --- | --- |
| COC(=O)[C@@H]1NC(=O)[C@@H]1CO | 0.0 |
| COC(=O)[C@@H]1NC(=O)[C@H]1CO | 0.7 |

C17H31NO2:

| isomer | enthalpy above the lowest of these (kcal/mol) |
| --- | --- |
| C[C@@]1(O[C@@H]2CCCCCN2)CC[C@H]2CCCO[C@H]2CC1 | 6.4 |
| C[C@@]1(O[C@@H]2CCCCCN2)CC[C@H]2CCCO[C@@H]2CC1 | 0.0 |
| C[C@@]1(O[C@@H]2CCCCCN2)CC[C@@H]2CCCO[C@H]2CC1 | 2.5 |
| C[C@@]1(O[C@@H]2CCCCCN2)CC[C@@H]2CCCO[C@@H]2CC1 | 2.2 |

C8H13N3O:

| isomer | enthalpy above the lowest of these (kcal/mol) |
| --- | --- |
| CC(C)C/C=C/CC(=O)N=[N+]=[N-] | 0.0 |
| CC(C)C/C=C\CC(=O)N=[N+]=[N-] | 0.8 |

C8H13BO2S:

| isomer | enthalpy above the lowest of these (kcal/mol) |
| --- | --- |
| C=CC[C@@H](C=C)S/C=C\B(O)O | 0.0 |
| C=CC[C@@H](C=C)S/C=C/B(O)O | 0.1 |

C3H6FN:

| isomer | enthalpy above the lowest of these (kcal/mol) |
| --- | --- |
| N/C=C/CF | 5.2 |
| C[C@@H]1C[N@@]1F | 57.3 |
| CC(=N)CF | 0.0 |
| C[C@@H]1N[C@@H]1F | 16.4 |
| C/C(F)=C/N | 1.8 |
| C/N=C/CF | 10.3 |
| FCN1CC1 | 22.7 |
| N[C@@H]1C[C@H]1F | 17.8 |
| F[C@@H]1CCN1 | 12.3 |
| NC/C=C\F | 11.1 |
| N=CCCF | 3.9 |
| FC[C@@H]1CN1 | 21.3 |